## Calculated geometry (gas phase, Å, at the energy minimum)

### Clc1cc2ccccc2nc1CCc1ccc2c(n1)[C@H]1CS[C@H]1C2, C20H17ClN2S

41
Clc1cc2ccccc2nc1CCc1ccc2c(n1)[C@H]1CS[C@H]1C2 C20H17ClN2S
Cl -1.8867 -4.0648 0.5613
C -1.9317 -2.4214 0.0201
C -2.6511 -1.5019 0.7249
C -2.6468 -0.1589 0.2865
C -3.3025 0.8819 0.9867
C -3.2376 2.1714 0.5235
C -2.5275 2.4690 -0.6619
C -1.8929 1.4747 -1.3625
C -1.9329 0.1391 -0.8975
N -1.2379 -0.8035 -1.5916
C -1.1988 -2.0369 -1.1391
C -0.2392 -2.9695 -1.8154
C 1.0983 -3.0186 -1.0378
C 1.6131 -1.6323 -0.7763
C 2.4795 -0.9925 -1.6625
C 2.8211 0.3402 -1.4580
C 2.2635 0.9907 -0.3691
C 1.4241 0.2610 0.4686
N 1.1054 -1.0170 0.3032
C 0.8959 1.0924 1.6036
C 1.4266 0.6513 2.9746
S 2.8183 1.8429 2.8536
C 1.7313 2.3917 1.4756
C 2.3916 2.4156 0.0920
H -3.1943 -1.7900 1.6144
H -3.8448 0.6454 1.8926
H -3.7311 2.9665 1.0642
H -2.4866 3.4898 -1.0152
H -1.3389 1.6769 -2.2683
H -0.0637 -2.5810 -2.8171
H -0.6468 -3.9766 -1.8892
H 1.8179 -3.5966 -1.6175
H 0.9429 -3.5186 -0.0826
H 2.8708 -1.5369 -2.5112
H 3.4947 0.8474 -2.1362
H -0.1895 1.1992 1.5403
H 1.7298 -0.3905 3.0352
H 0.7650 0.9026 3.7997
H 1.2126 3.3130 1.7261
H 3.4266 2.7545 0.1409
H 1.8521 3.0902 -0.5786

Rotational constants (GHz): 0.288, 0.188, 0.154

### CO[C@H]1CONC[C@H]2C[C@H](CN)[C@]21F, C9H17FN2O2

31
CO[C@H]1CONC[C@H]2C[C@H](CN)[C@]21F C9H17FN2O2
C 0.3912 0.7276 -3.0264
O -0.0848 0.4754 -1.7212
C 0.8523 -0.1780 -0.8947
C 2.1588 0.5998 -0.7327
O 1.9586 1.9768 -0.4972
N 1.5429 2.1797 0.8655
C 0.0785 2.1552 0.9153
C -0.4176 0.7533 1.2093
C -1.8310 0.3308 0.7444
C -1.2646 -1.0467 0.3230
C -1.5441 -2.1459 1.3284
N -0.8742 -3.3836 0.9374
C 0.1535 -0.4424 0.4279
F 1.0496 -1.2090 1.1777
H -0.4651 1.0351 -3.6194
H 1.1359 1.5251 -3.0329
H 0.8245 -0.1761 -3.4657
H 1.1059 -1.1616 -1.3191
H 2.7472 0.1533 0.0695
H 2.7314 0.5545 -1.6585
H 1.8571 3.1301 1.0209
H -0.2302 2.8281 1.7185
H -0.3380 2.5240 -0.0249
H -0.2751 0.5249 2.2662
H -2.6095 0.3132 1.5057
H -2.1632 0.9125 -0.1119
H -1.5282 -1.3897 -0.6751
H -1.2742 -1.8003 2.3340
H -2.6200 -2.3276 1.3300
H -1.1881 -4.1502 1.5162
H 0.1207 -3.2884 1.0898

Rotational constants (GHz): 1.053, 0.551, 0.500

### O=C(O)N(C(=O)[C@H]1CN[C@@H]2CNC[C@H]2C1)c1cnnnc1, C12H16N6O3

37
O=C(O)N(C(=O)[C@H]1CN[C@@H]2CNC[C@H]2C1)c1cnnnc1 C12H16N6O3
O -4.6605 0.9591 1.3296
C -4.0119 1.0252 0.3268
O -4.3705 1.6531 -0.7674
N -2.7239 0.3743 0.2748
C -1.8671 0.4205 -0.8192
O -2.2002 0.9845 -1.8538
C -0.4968 -0.1836 -0.6648
C 0.0322 -0.6635 -2.0188
N 1.3577 -1.2512 -1.8329
C 2.2670 -0.2269 -1.3580
C 3.7009 -0.6410 -1.0916
N 4.1874 0.4389 -0.2094
C 3.0239 1.1077 0.4169
C 1.8324 0.2514 0.0174
C 0.4497 0.8663 -0.0415
C -2.3745 -0.3123 1.4747
C -2.4415 -1.6851 1.5832
N -2.0909 -2.3176 2.7053
N -1.6844 -1.6208 3.7515
N -1.6405 -0.2986 3.7266
C -1.9833 0.3567 2.6170
H -3.6539 1.5479 -1.4420
H -0.5309 -1.0435 0.0030
H -0.6373 -1.4205 -2.4264
H 0.0399 0.1859 -2.7124
H 1.6776 -1.6322 -2.7141
H 2.2748 0.6489 -2.0296
H 3.7009 -1.6241 -0.6110
H 4.3041 -0.6955 -1.9977
H 4.8134 0.0755 0.4911
H 2.9183 2.1191 0.0149
H 3.1451 1.1900 1.4960
H 1.7981 -0.6353 0.6596
H 0.4582 1.7585 -0.6742
H 0.0970 1.1632 0.9484
H -2.7700 -2.3113 0.7638
H -1.9403 1.4364 2.6642

Rotational constants (GHz): 0.477, 0.211, 0.171